Proton affinities, computed (isolated molecules, 298.15 K, from a machine-learned potential, ±2 kJ/mol):

CSC1CCC(C(N)=O)C1

{"ion_formed": "CSC1CCC(C(N)=[OH+])C1", "atom": "O", "proton_affinity_kj_per_mol": 943.2}
{"ion_formed": "C[SH+]C1CCC(C(N)=O)C1", "atom": "S", "proton_affinity_kj_per_mol": 870.1}

CSC1CCC(C=O)C1

{"ion_formed": "C[SH+]C1CCC(C=O)C1", "atom": "S", "proton_affinity_kj_per_mol": 879.5}
{"ion_formed": "CSC1CCC(C=[OH+])C1", "atom": "O", "proton_affinity_kj_per_mol": 870.2}